## Calculated vibrations of COCN(C)C(C)=O, C5H11NO2 (isolated molecules, harmonic)

Frequencies (harmonic, cm-1): 66, 84, 86, 117, 160, 203, 229, 307, 344, 420, 458, 572, 591, 614, 777, 946, 971, 1027, 1057, 1067, 1142, 1152, 1184, 1192, 1236, 1292, 1338, 1394, 1423, 1444, 1469, 1480, 1485, 1498, 1498, 1501, 1507, 1515, 1535, 1735, 3015, 3036, 3052, 3072, 3079, 3110, 3123, 3134, 3148, 3157, 3174
Zero-point energy: 103.2 kcal/mol
Entropy at 298.15 K (vibrations below 60 cm^-1 counted as 60): 405.2 J/(mol K)
Rotational constants (GHz): 2.988, 1.587, 1.281